Calculated positions (Å), relaxed positions (Å), forces (eV/Å, ±0.009) and work on the way back, half of force times distance (eV), a distorted molecule. Atoms in the order of the SMILES, hydrogens last

# C#CCc1ccc(-c2ccc(OC)cc2)cc1

atom	x (Å)	y (Å)	z (Å)	x0 (Å)	y0 (Å)	z0 (Å)	Fx (eV/Å)	Fy (eV/Å)	Fz (eV/Å)	work (eV)
C1	-2.892	3.774	4.411	-2.892	3.774	4.411	0.008	0.038	0.019	0.000
C2	-3.136	2.757	3.813	-3.136	2.757	3.813	-0.008	-0.028	-0.011	0.000
C3	-3.433	1.527	3.086	-3.433	1.527	3.086	-0.015	-0.024	0.021	0.000
C4	-2.334	1.057	2.156	-2.334	1.057	2.156	-0.396	-0.692	-0.073	0.000
C5	-1.234	1.845	1.835	-1.234	1.845	1.835	0.797	-0.134	-0.607	0.000
C6	-0.261	1.377	0.957	-0.261	1.377	0.957	-0.537	-2.373	-0.800	0.000
C7	-0.365	-0.016	0.322	-0.356	0.111	0.380	0.535	6.504	3.215	0.509
C8	0.681	-0.384	-0.548	0.681	-0.384	-0.548	0.779	-1.469	-1.471	0.000
C9	0.346	-1.149	-1.661	0.346	-1.149	-1.661	0.378	-0.186	-0.375	0.000
C10	1.316	-1.621	-2.544	1.316	-1.621	-2.544	-0.071	0.027	-0.025	0.000
C11	2.656	-1.327	-2.312	2.656	-1.327	-2.312	-0.011	-0.020	-0.015	0.000
O12	3.683	-1.739	-3.101	3.683	-1.739	-3.101	0.001	0.009	0.009	0.000
C13	3.346	-2.513	-4.235	3.346	-2.513	-4.235	-0.003	0.027	-0.025	0.000
C14	3.011	-0.559	-1.201	3.011	-0.559	-1.201	-0.058	0.033	-0.016	0.000
C15	2.036	-0.097	-0.337	2.036	-0.097	-0.337	0.026	0.136	0.156	0.000
C16	-1.463	-0.679	0.711	-1.463	-0.679	0.711	-0.935	-2.173	-0.492	0.000
C17	-2.434	-0.210	1.583	-2.434	-0.210	1.583	-0.182	0.711	0.456	0.000
H18	-2.682	4.668	4.943	-2.682	4.668	4.943	0.002	0.000	0.000	0.000
H19	-3.649	0.737	3.808	-3.649	0.737	3.808	0.001	0.017	-0.009	0.000
H20	-4.349	1.674	2.511	-4.349	1.674	2.511	-0.007	0.012	-0.003	0.000
H21	-1.141	2.831	2.268	-1.141	2.831	2.268	0.028	0.018	-0.010	0.000
H22	0.575	2.016	0.703	0.575	2.016	0.703	0.002	-0.089	-0.065	0.000
H23	-0.694	-1.367	-1.865	-0.694	-1.367	-1.865	-0.002	-0.007	0.024	0.000
H24	1.012	-2.202	-3.401	1.012	-2.202	-3.401	0.006	-0.007	-0.020	0.000
H25	2.715	-1.949	-4.924	2.715	-1.949	-4.924	0.009	-0.014	0.016	0.000
H26	2.836	-3.433	-3.948	2.836	-3.433	-3.948	-0.003	-0.022	0.006	0.000
H27	4.285	-2.757	-4.721	4.285	-2.757	-4.721	-0.002	0.005	0.006	0.000
H28	4.057	-0.347	-1.031	4.057	-0.347	-1.031	-0.020	0.006	0.009	0.000
H29	2.329	0.477	0.533	2.329	0.477	0.533	-0.009	-0.036	-0.001	0.000
H30	-1.548	-1.675	0.301	-1.548	-1.675	0.301	-0.366	-0.273	0.114	0.000
H31	-3.276	-0.845	1.833	-3.276	-0.845	1.833	0.051	0.003	-0.031	0.000

Sum of the work: 0.509 eV. Energy above the relaxed shape: 0.543 eV